Bond dissociation enthalpies of CCN1CCOC(C(C)=O)C1, calculated (gas phase, 298.15 K, some bonds left out, machine-learned potential, ±2 kJ/mol)

bond: radicals formed, bond dissociation enthalpy (kJ/mol)
C-C: [CH3] + [CH2]N1CCOC(C(C)=O)C1, 345
C-N: [CH2]C + CC(=O)C1C[N]CCO1, 338
C-C: CCN1C[CH]OCC1 + C[C]=O, 340
C-C: CCN1CCOC([C]=O)C1 + [CH3], 362
C-H: [CH2]CN1CCOC(C(C)=O)C1 + [H], 423
C-H: C[CH]N1CCOC(C(C)=O)C1 + [H], 388
C-H: CCN1[CH]COC(C(C)=O)C1 + [H], 389
C-H: CCN1C[CH]OC(C(C)=O)C1 + [H], 408
C-H: [CH2]C(=O)C1CN(CC)CCO1 + [H], 400
C-H: CCN1[CH]C(C(C)=O)OCC1 + [H], 398